A relaxed molecule: calculated positions (Å); atoms in no particular order

atom,x (Å),y (Å),z (Å)
C1,-0.441,-1.666,1.275
C2,0.455,0.672,1.009
H3,-0.523,-1.387,-4.246
C4,-0.778,1.453,0.534
C5,-0.702,-2.761,2.087
C6,0.491,-0.598,3.186
H7,1.098,1.350,1.584
H8,1.788,2.175,-1.329
H9,-0.703,-1.687,0.227
H10,-1.184,2.081,1.325
C11,-0.268,-0.334,-4.202
H12,-1.546,0.749,0.225
O13,0.748,1.068,-2.608
C14,0.909,1.538,-1.265
C15,0.173,-0.546,1.834
C16,-0.147,0.081,-2.769
O17,-0.784,-0.379,-1.854
H18,0.424,-1.796,4.968
N19,-0.405,-2.818,3.389
H20,0.975,0.239,3.673
H21,-1.174,-3.642,1.672
H22,0.650,-0.135,-4.744
H23,-1.074,2.415,-1.417
C24,-0.293,2.280,-0.671
C25,1.217,0.396,-0.282
H26,0.024,3.271,-0.349
O27,1.959,-0.519,-0.513
C28,0.185,-1.742,3.914
H29,-1.074,0.238,-4.657

Bonds of each atom but hydrogen, with their lengths:
C1: C5 1.388, H9 1.080, C15 1.394
C2: C4 1.535, H7 1.097, C15 1.498, C25 1.524
C4: C2 1.535, H10 1.089, H12 1.087, C24 1.540
C5: C1 1.388, N19 1.337, H21 1.082
C6: C15 1.390, H20 1.083, C28 1.390
C11: H3 1.084, C16 1.497, H22 1.084, H29 1.088
O13: C14 1.432, C16 1.342
C14: H8 1.087, O13 1.432, C24 1.532, C25 1.538
C15: C1 1.394, C2 1.498, C6 1.390
C16: C11 1.497, O13 1.342, O17 1.206
O17: C16 1.206
N19: C5 1.337, C28 1.335
C24: C4 1.540, C14 1.532, H23 1.088, H26 1.089
C25: C2 1.524, C14 1.538, O27 1.200
O27: C25 1.200
C28: C6 1.390, H18 1.082, N19 1.335

Double bonds: C16=O17, C25=O27
Aromatic bonds: C1:C5, C1:C15, C5:N19, C6:C15, C6:C28, N19:C28

SMILES: CC(=O)O[C@H]1CC[C@@H](c2ccncc2)C1=O

Atoms in the order of the SMILES: C11, C16, O17, O13, C14, C24, C4, C2, C15, C6, C28, N19, C5, C1, C25, O27